**Conformers of C=C[C@@H]1C[C@@H]2CCS[C@]2(B(O)O)O1 (computed, gas phase, atoms numbered as in the SMILES, hydrogens last, machine-learned potential, ±0.1 kcal/mol)**

conformer: shape | relative energy (kcal/mol)
1: C1-C2-C3-C4 -119°; S8-C9-B10-O11 46°; C9-B10-O11-H25 -14°; C9-B10-O12-H26 9°; hydrogen bond O12-H···O13 2.16 Å | 0.00
2: C1-C2-C3-C4 110°; S8-C9-B10-O11 -141°; C9-B10-O11-H25 9°; C9-B10-O12-H26 -14°; hydrogen bond O11-H···O13 2.17 Å | 0.20
3: C1-C2-C3-C4 -23°; S8-C9-B10-O11 -92°; C9-B10-O11-H25 -3°; C9-B10-O12-H26 -177° | 1.86
4: C1-C2-C3-C4 -118°; S8-C9-B10-O11 -83°; C9-B10-O11-H25 176°; C9-B10-O12-H26 -175° | 5.13